# Conformers of COc1ccc([C@@H]2CC[C@@H](OC)C2=O)cc1, computed (gas phase, atoms numbered as in the SMILES, hydrogens last, machine-learned potential, ±0.004 eV)

| conformer | shape | energy above the lowest (eV) |
| --- | --- | --- |
| 1 | C1-O2-C3-C4 -1°; C5-C6-C7-C8 175°; C9-C10-O11-C12 -163° | 0.000 |
| 2 | C1-O2-C3-C4 -1°; C5-C6-C7-C8 -6°; C9-C10-O11-C12 -163° | 0.001 |
| 3 | C1-O2-C3-C4 -1°; C5-C6-C7-C8 -174°; C9-C10-O11-C12 -173° | 0.003 |
| 4 | C1-O2-C3-C4 -180°; C5-C6-C7-C8 -75°; C9-C10-O11-C12 -173° | 0.033 |
| 5 | C1-O2-C3-C4 179°; C5-C6-C7-C8 104°; C9-C10-O11-C12 -173° | 0.043 |